**Enthalpies of homolysis, calculated (isolated molecules, 298.15 K, ±0.5 kcal/mol)**

**C=COC(C=CC1CCC1)COC**

{"bond": "C-O", "radicals_formed": "[CH]=C + COCC([O])C=CC1CCC1", "enthalpy_of_homolysis_kcal_per_mol": 101.2}
{"bond": "C-O", "radicals_formed": "C=C[O] + COC[CH]C=CC1CCC1", "enthalpy_of_homolysis_kcal_per_mol": 52.1}
{"bond": "C-C", "radicals_formed": "C=CO[CH]COC + [CH]=CC1CCC1", "enthalpy_of_homolysis_kcal_per_mol": 98.9}
{"bond": "C-C", "radicals_formed": "[CH]=CC(COC)OC=C + [CH]1CCC1", "enthalpy_of_homolysis_kcal_per_mol": 103.0}
{"bond": "C-C", "radicals_formed": "C=CO[CH]C=CC1CCC1 + [CH2]OC", "enthalpy_of_homolysis_kcal_per_mol": 70.2}
{"bond": "C-O", "radicals_formed": "[CH2]C(C=CC1CCC1)OC=C + C[O]", "enthalpy_of_homolysis_kcal_per_mol": 86.6}
{"bond": "C-O", "radicals_formed": "C=COC(C=CC1CCC1)C[O] + [CH3]", "enthalpy_of_homolysis_kcal_per_mol": 83.4}
{"bond": "C-H", "radicals_formed": "[CH]=COC(C=CC1CCC1)COC + [H]", "enthalpy_of_homolysis_kcal_per_mol": 114.0}
{"bond": "C-H", "radicals_formed": "C=[C]OC(C=CC1CCC1)COC + [H]", "enthalpy_of_homolysis_kcal_per_mol": 109.8}
{"bond": "C-H", "radicals_formed": "C=CO[C](C=CC1CCC1)COC + [H]", "enthalpy_of_homolysis_kcal_per_mol": 82.9}
{"bond": "C-H", "radicals_formed": "C=COC([C]=CC1CCC1)COC + [H]", "enthalpy_of_homolysis_kcal_per_mol": 110.2}
{"bond": "C-H", "radicals_formed": "C=COC(C=[C]C1CCC1)COC + [H]", "enthalpy_of_homolysis_kcal_per_mol": 108.4}
{"bond": "C-H", "radicals_formed": "C=COC(C=C[C]1CCC1)COC + [H]", "enthalpy_of_homolysis_kcal_per_mol": 85.6}
{"bond": "C-H", "radicals_formed": "C=COC(C=CC1[CH]CC1)COC + [H]", "enthalpy_of_homolysis_kcal_per_mol": 100.7}
{"bond": "C-H", "radicals_formed": "C=COC(C=CC1C[CH]C1)COC + [H]", "enthalpy_of_homolysis_kcal_per_mol": 100.2}
{"bond": "C-H", "radicals_formed": "C=COC([CH]OC)C=CC1CCC1 + [H]", "enthalpy_of_homolysis_kcal_per_mol": 96.1}
{"bond": "C-H", "radicals_formed": "[CH2]OCC(C=CC1CCC1)OC=C + [H]", "enthalpy_of_homolysis_kcal_per_mol": 96.6}

**C=COC(C=CC1CO1)CF**

{"bond": "C-O", "radicals_formed": "[CH]=C + [O]C(C=CC1CO1)CF", "enthalpy_of_homolysis_kcal_per_mol": 102.0}
{"bond": "C-O", "radicals_formed": "C=C[O] + FC[CH]C=CC1CO1", "enthalpy_of_homolysis_kcal_per_mol": 51.4}
{"bond": "C-C", "radicals_formed": "C=CO[CH]CF + [CH]=CC1CO1", "enthalpy_of_homolysis_kcal_per_mol": 98.7}
{"bond": "C-C", "radicals_formed": "[CH]=CC(CF)OC=C + [CH]1CO1", "enthalpy_of_homolysis_kcal_per_mol": 108.8}
{"bond": "C-C", "radicals_formed": "C=CO[CH]C=CC1CO1 + [CH2]F", "enthalpy_of_homolysis_kcal_per_mol": 74.3}
{"bond": "C-F", "radicals_formed": "[CH2]C(C=CC1CO1)OC=C + [F]", "enthalpy_of_homolysis_kcal_per_mol": 113.4}
{"bond": "C-H", "radicals_formed": "[CH]=COC(C=CC1CO1)CF + [H]", "enthalpy_of_homolysis_kcal_per_mol": 112.9}
{"bond": "C-H", "radicals_formed": "C=[C]OC(C=CC1CO1)CF + [H]", "enthalpy_of_homolysis_kcal_per_mol": 110.3}
{"bond": "C-H", "radicals_formed": "C=CO[C](C=CC1CO1)CF + [H]", "enthalpy_of_homolysis_kcal_per_mol": 83.9}
{"bond": "C-H", "radicals_formed": "C=COC([C]=CC1CO1)CF + [H]", "enthalpy_of_homolysis_kcal_per_mol": 110.1}
{"bond": "C-H", "radicals_formed": "C=COC(C=[C]C1CO1)CF + [H]", "enthalpy_of_homolysis_kcal_per_mol": 110.6}
{"bond": "C-H", "radicals_formed": "C=COC(C=C[C]1CO1)CF + [H]", "enthalpy_of_homolysis_kcal_per_mol": 94.0}
{"bond": "C-H", "radicals_formed": "C=COC(C=CC1[CH]O1)CF + [H]", "enthalpy_of_homolysis_kcal_per_mol": 104.0}
{"bond": "C-H", "radicals_formed": "C=COC([CH]F)C=CC1CO1 + [H]", "enthalpy_of_homolysis_kcal_per_mol": 100.7}